Heats of reaction, computed (gas phase, 298.15 K, machine-learned potential, ±0.7 kcal/mol)

reaction: type | reaction enthalpy (kcal/mol)
CP(C)Cc1cc(S)ccc1[N+](=O)[O-] + water, O ⇌ CP(C)Cc1cccc(S)c1 + nitric acid, O[N+](=O)[O-]: reverse of the nitration of the aromatic ring with nitric acid | 28.3
CP(C)Cc1ccc([N+](=O)[O-])c(S)c1 + water, O ⇌ CP(C)Cc1cccc(S)c1 + nitric acid, O[N+](=O)[O-]: reverse of the nitration of the aromatic ring with nitric acid | 27.9
CP(CCl)Cc1cccc(S)c1 + hydrogen chloride, Cl ⇌ CP(C)Cc1cccc(S)c1 + chlorine, ClCl: reverse of the chlorination of a saturated carbon | 28.1
CP(C)C + Cc1cccc(S)c1 ⇌ CP(C)Cc1cccc(S)c1 + methane, C: reverse of the exchange of groups with methane | -3.2
COC(=O)CC(Cl)N[N+](=O)[O-] + hydrogen chloride, Cl ⇌ COC(=O)CCN[N+](=O)[O-] + chlorine, ClCl: reverse of the chlorination of a saturated carbon | 27.2
CCCN[N+](=O)[O-] + methyl formate, COC=O ⇌ COC(=O)CCN[N+](=O)[O-] + methane, C: reverse of the exchange of groups with methane | -11.4
O=C(CCN[N+](=O)[O-])OCCl + hydrogen chloride, Cl ⇌ COC(=O)CCN[N+](=O)[O-] + chlorine, ClCl: reverse of the chlorination of a saturated carbon | 27.6
CCN[N+](=O)[O-] + methyl acetate, COC(C)=O ⇌ COC(=O)CCN[N+](=O)[O-] + methane, C: reverse of the exchange of groups with methane | -4.3
O=C1CC(S)(Cl)CN1Br + hydrogen chloride, Cl ⇌ O=C1CC(S)CN1Br + chlorine, ClCl: reverse of the chlorination of a saturated carbon | 27.1
O=C1CC(S)C(Cl)N1Br + hydrogen chloride, Cl ⇌ O=C1CC(S)CN1Br + chlorine, ClCl: reverse of the chlorination of a saturated carbon | 31.8
propyne, C#CC + Cc1ccc(-c2ccc(N)cc2)s1 ⇌ C#CCc1ccc(-c2ccc(N)cc2)s1 + methane, C: reverse of the exchange of groups with methane | -0.5
C#CCc1ccc(-c2ccc(N)cc2Cl)s1 + hydrogen chloride, Cl ⇌ C#CCc1ccc(-c2ccc(N)cc2)s1 + chlorine, ClCl: reverse of the chlorination of the aromatic ring | 27.6
C#CCc1sc(-c2ccc(N)cc2)cc1[N+](=O)[O-] + water, O ⇌ C#CCc1ccc(-c2ccc(N)cc2)s1 + nitric acid, O[N+](=O)[O-]: reverse of the nitration of the aromatic ring with nitric acid | 30.3
C#CCc1ccc(-c2ccc(N)c([N+](=O)[O-])c2)s1 + water, O ⇌ C#CCc1ccc(-c2ccc(N)cc2)s1 + nitric acid, O[N+](=O)[O-]: reverse of the nitration of the aromatic ring with nitric acid | 32.1
CC(O)(C#N)C1CCCC(F)C1 ⇌ CC(=O)C1CCCC(F)C1 + hydrogen cyanide, C#N: reverse of the addition of hydrogen cyanide to the carbonyl group | 10.7
ethane, CC + O=CC1CCCC(F)C1 ⇌ CC(=O)C1CCCC(F)C1 + methane, C: reverse of the exchange of groups with methane | -9.6
CN=C(C)C1CCCC(F)C1 + water, O ⇌ CC(=O)C1CCCC(F)C1 + methylamine, CN: reverse of the imine formation with methylamine | 0.4
COC(C)(O)C1CCCC(F)C1 ⇌ CC(=O)C1CCCC(F)C1 + methanol, CO: reverse of the addition of methanol to the carbonyl group | 8.2
CC(=O)Oc1csc(Cc2ccccc2Cl)n1 + hydrogen chloride, Cl ⇌ CC(=O)Oc1csc(Cc2ccccc2)n1 + chlorine, ClCl: reverse of the chlorination of the aromatic ring | 29.8
CC(=O)Oc1csc(C(Cl)c2ccccc2)n1 + hydrogen chloride, Cl ⇌ CC(=O)Oc1csc(Cc2ccccc2)n1 + chlorine, ClCl: reverse of the chlorination of a saturated carbon | 26.7
CC(=O)Oc1nc(Cc2ccccc2)sc1Cl + hydrogen chloride, Cl ⇌ CC(=O)Oc1csc(Cc2ccccc2)n1 + chlorine, ClCl: reverse of the chlorination of the aromatic ring | 23.6
acetic acid, CC(=O)O + Oc1csc(Cc2ccccc2)n1 ⇌ CC(=O)Oc1csc(Cc2ccccc2)n1 + water, O: reverse of the hydrolysis of the C(=O)-O bond | 3.6